**Bonds broken and formed (computed, isolated molecules, 298.15 K, bond dissociation enthalpies in kcal/mol, machine-learned potential, ±0.5 kcal/mol)**

COC(C)(O)c1ccccc1 + hydrogen ([H][H]) → COC(C)O + benzene (c1ccccc1); broken C-C in COC(C)(O)c1ccccc1 100.2, H-H in hydrogen ([H][H]) 104.1; formed C-H in COC(C)O 96.4, C-H in benzene (c1ccccc1) 112.6; ΔH 204.3 - 209.0 = -4.7 kcal/mol